## Conformers, computed (isolated molecules, atoms numbered as in the SMILES, hydrogens last, ±0.004 eV)

### CP(C)[C@@H]1[C@@H](N)[C@H](Cl)C[C@H]1Cl

conformer  shape                                 relative energy (eV)
1          C1-P2-C4-C5 -66°; C4-C5-N6-H20 64°    0.000
2          C1-P2-C4-C5 178°; C4-C5-N6-H20 -179°  0.032
3          C1-P2-C4-C5 -165°; C4-C5-N6-H20 176°  0.039
4          C1-P2-C4-C5 56°; C4-C5-N6-H20 63°     0.057
5          C1-P2-C4-C5 -171°; C4-C5-N6-H20 -51°  0.076

### OB(O)c1ccc(B(O)O)s1

conformer  shape                                                                                      relative energy (eV)
1          H12-O1-B2-O3 1°; O1-B2-O3-H13 -179°; O1-B2-C4-C5 3°; C6-C7-B8-O9 -179°; C7-B8-O9-H16 180°  0.000
2          H12-O1-B2-O3 0°; O1-B2-O3-H13 -179°; O1-B2-C4-C5 1°; C6-C7-B8-O9 178°; C7-B8-O9-H16 0°     0.005
3          H12-O1-B2-O3 0°; O1-B2-O3-H13 180°; O1-B2-C4-C5 0°; C6-C7-B8-O9 180°; C7-B8-O9-H16 179°    0.099